**Calculated reaction enthalpies from bond strengths (gas phase, 298.15 K, bond dissociation enthalpies in kJ/mol, ±2 kJ/mol)**

C=CC(CN)OC(C)=O + Cl → C=CC(CCl)OC(C)=O + N; broken C-N in C=CC(CN)OC(C)=O 365, Cl-H in Cl 431; formed C-Cl in C=CC(CCl)OC(C)=O 355, N-H in N 449; ΔH 796 - 804 = -8 kJ/mol

C=CC(F)OC(=O)CF + O → C=CO + O=C(CF)OCF; broken C-C in C=CC(F)OC(=O)CF 437, O-H in O 496; formed C-O in C=CO 459, C-H in O=C(CF)OCF 427; ΔH 933 - 886 = 47 kJ/mol

C=CC(OC(C)=O)SC + O → CO + C=CC(S)OC(C)=O; broken C-S in C=CC(OC(C)=O)SC 308, O-H in O 496; formed C-O in CO 384, S-H in C=CC(S)OC(C)=O 368; ΔH 804 - 752 = 52 kJ/mol

C=CC(OC)OC(C)=O + C → COC(C)=O + C=CCOC; broken O-C in C=CC(OC)OC(C)=O 314, C-H in C 438; formed O-C in COC(C)=O 365, C-H in C=CCOC 337; ΔH 752 - 702 = 50 kJ/mol

C=CCOC(=O)CCC + N → C=CCOC(N)=O + CCC; broken C-C in C=CCOC(=O)CCC 392, N-H in N 449; formed C-N in C=CCOC(N)=O 436, C-H in CCC 424; ΔH 841 - 860 = -19 kJ/mol